**Computed bonds broken and formed (gas phase, 298.15 K, bond dissociation enthalpies in kJ/mol, from a machine-learned potential, ±2 kJ/mol)**

CC(=O)OC(=O)CCO + methane (C) -> ethanol (CCO) + acetic anhydride (CC(=O)OC(C)=O); broken C-C in CC(=O)OC(=O)CCO 352.2, C-H in methane (C) 438.0; formed C-C in ethanol (CCO) 363.9, C-H in acetic anhydride (CC(=O)OC(C)=O) 408.7; ΔH 790.2 - 772.6 = 17.6 kJ/mol

acetic anhydride (CC(=O)OC(C)=O) + hydrogen peroxide (OO) -> water (O) + CC(=O)OC(=O)CO; broken H-C in acetic anhydride (CC(=O)OC(C)=O) 408.7, O-O in hydrogen peroxide (OO) 209.5; formed H-O in water (O) 496.4, C-O in CC(=O)OC(=O)CO 375.0; ΔH 618.2 - 871.4 = -253.2 kJ/mol